Acidities, computed (isolated molecules, 298.15 K, ±2 kJ/mol):

**COC(=O)C(N)N(C)C**

| ion formed | atom | deprotonation enthalpy (kJ/mol) |
| --- | --- | --- |
| COC(=O)[C-](N)N(C)C | C | 1564 |
| COC(=O)C([NH-])N(C)C | N | 1599 |

**COC(=O)C(N)OC**

| ion formed | atom | deprotonation enthalpy (kJ/mol) |
| --- | --- | --- |
| COC(=O)[C-](N)OC | C | 1569 |
| COC(=O)C([NH-])OC | N | 1574 |

**COC(=O)C(N)S**

| ion formed | atom | deprotonation enthalpy (kJ/mol) |
| --- | --- | --- |
| COC(=O)C(N)[S-] | S | 1435 |
| COC(=O)[C-](N)S | C | 1521 |

**COC(=O)C(N)[N+](=O)[O-]**

| ion formed | atom | deprotonation enthalpy (kJ/mol) |
| --- | --- | --- |
| COC(=O)[C-](N)[N+](=O)[O-] | C | 1428 |

**COC(N)C(=O)OCF**

| ion formed | atom | deprotonation enthalpy (kJ/mol) |
| --- | --- | --- |
| CO[C-](N)C(=O)OCF | C | 1525 |
| COC([NH-])C(=O)OCF | N | 1562 |

**COC(N)C(=O)OCN**

| ion formed | atom | deprotonation enthalpy (kJ/mol) |
| --- | --- | --- |
| CO[C-](N)C(=O)OCN | C | 1561 |
| COC([NH-])C(=O)OCN | N | 1569 |

**COC(N)C(=O)OCO**

| ion formed | atom | deprotonation enthalpy (kJ/mol) |
| --- | --- | --- |
| CO[C-](N)C(=O)OCO | C | 1530 |
| COC([NH-])C(=O)OCO | N | 1565 |

**COC(N)C(=O)OCS**

| ion formed | atom | deprotonation enthalpy (kJ/mol) |
| --- | --- | --- |
| COC(N)C(=O)OC[S-] | S | 1427 |
| CO[C-](N)C(=O)OCS | C | 1531 |
| COC([NH-])C(=O)OCS | N | 1566 |